Reaction enthalpies from bond strengths, computed (isolated molecules, 298.15 K, bond dissociation enthalpies in kJ/mol, ±2 kJ/mol):

NCc1cccc(C(=O)CBr)c1 + water, O -> O=C(CBr)c1cccc(O)c1 + methylamine, CN: ΔH 41 kJ/mol
  broken: C-C in NCc1cccc(C(=O)CBr)c1 402, O-H in water, O 496
  formed: C-O in O=C(CBr)c1cccc(O)c1 469, C-H in methylamine, CN 388